Conformers, computed (isolated molecules, atoms numbered as in the SMILES, hydrogens last, ±0.4 kJ/mol)

C#CCOC(=O)NCC(N)=O:

{"conformer": "1", "shape": "C2-C3-O4-C5 80°; C3-O4-C5-O6 7°; O4-C5-N7-C8 180°; C5-N7-C8-C9 -81°; N7-C8-C9-N10 66°; hydrogen bond N10-H···O6 2.07 Å", "energy_above_the_lowest_kj_per_mol": 0.0}
{"conformer": "2", "shape": "C2-C3-O4-C5 80°; C3-O4-C5-O6 10°; O4-C5-N7-C8 179°; C5-N7-C8-C9 -81°; N7-C8-C9-N10 68°; hydrogen bond N10-H···O6 2.06 Å", "energy_above_the_lowest_kj_per_mol": 0.1}
{"conformer": "3", "shape": "C2-C3-O4-C5 82°; C3-O4-C5-O6 5°; O4-C5-N7-C8 -179°; C5-N7-C8-C9 82°; N7-C8-C9-N10 -67°; hydrogen bond N10-H···O6 2.07 Å", "energy_above_the_lowest_kj_per_mol": 1.2}
{"conformer": "4", "shape": "C2-C3-O4-C5 180°; C3-O4-C5-O6 -1°; O4-C5-N7-C8 179°; C5-N7-C8-C9 82°; N7-C8-C9-N10 -66°; hydrogen bond N10-H···O6 2.07 Å", "energy_above_the_lowest_kj_per_mol": 1.4}
{"conformer": "5", "shape": "C2-C3-O4-C5 83°; C3-O4-C5-O6 6°; O4-C5-N7-C8 -179°; C5-N7-C8-C9 -180°; N7-C8-C9-N10 -179°", "energy_above_the_lowest_kj_per_mol": 4.3}

19
C#CCOC(=O)NCC(N)=O conformer 1, 0.0 kJ/mol
C 0.9131 0.9316 -3.3755
C 0.7042 1.5966 -2.3940
C 0.4364 2.4083 -1.2097
O -0.5362 1.7920 -0.3576
C -0.0445 0.8114 0.4308
O 1.1357 0.5428 0.5317
N -1.0393 0.1938 1.0968
C -0.7728 -0.9038 2.0035
C -0.5994 -2.2450 1.2936
N 0.4977 -2.3222 0.5073
O -1.3932 -3.1540 1.4476
H 1.0992 0.3439 -4.2399
H -0.0039 3.3594 -1.4935
H 1.3544 2.5790 -0.6530
H -1.9829 0.4052 0.8290
H 0.1267 -0.6672 2.5701
H -1.6113 -1.0052 2.6843
H 1.0880 -1.5167 0.3733
H 0.6280 -3.1499 -0.0446

19
C#CCOC(=O)NCC(N)=O conformer 2, 0.1 kJ/mol
C 1.0015 3.3946 0.5804
C -0.0344 2.8285 0.8164
C -1.2950 2.1412 1.0846
O -1.5492 1.1230 0.1097
C -0.8857 -0.0342 0.3263
O -0.2685 -0.2890 1.3410
N -1.0229 -0.8630 -0.7267
C -0.3939 -2.1680 -0.7480
C 1.0825 -2.1172 -1.1365
N 1.8790 -1.5123 -0.2265
O 1.4829 -2.5958 -2.1809
H 1.9175 3.8893 0.3720
H -2.1300 2.8296 0.9966
H -1.2824 1.7017 2.0788
H -1.4236 -0.4866 -1.5662
H -0.5022 -2.6154 0.2389
H -0.8994 -2.7860 -1.4823
H 2.8439 -1.3720 -0.4629
H 1.4798 -1.0683 0.5853

19
C#CCOC(=O)NCC(N)=O conformer 3, 1.2 kJ/mol
C -3.1188 2.6364 0.9829
C -2.8778 1.6128 0.3969
C -2.5911 0.3752 -0.3226
O -1.3178 0.4282 -0.9761
C -0.2648 0.1525 -0.1763
O -0.3589 -0.2099 0.9794
N 0.8937 0.3275 -0.8398
C 2.1731 0.0816 -0.2073
C 2.5673 -1.3935 -0.1981
N 1.7855 -2.1730 0.5831
O 3.5129 -1.8062 -0.8424
H -3.3268 3.5359 1.5070
H -2.6169 -0.4707 0.3599
H -3.3102 0.2253 -1.1223
H 0.8482 0.5482 -1.8174
H 2.1278 0.4580 0.8140
H 2.9409 0.6170 -0.7555
H 0.9841 -1.7828 1.0526
H 1.9497 -3.1626 0.5821

19
C#CCOC(=O)NCC(N)=O conformer 4, 1.4 kJ/mol
C 2.7211 1.4789 -3.6293
C 2.3674 1.2397 -2.5042
C 1.9635 0.9711 -1.1314
O 0.8498 0.0674 -1.1719
C 0.3802 -0.2675 0.0451
O 0.8526 0.1333 1.0921
N -0.6709 -1.1028 -0.0609
C -1.3462 -1.6258 1.1083
C -2.3722 -0.6613 1.6986
N -1.8397 0.4652 2.2236
O -3.5620 -0.9136 1.6919
H 3.0291 1.6870 -4.6237
H 1.6693 1.8896 -0.6268
H 2.7775 0.5201 -0.5672
H -1.0345 -1.2865 -0.9777
H -1.8779 -2.5289 0.8278
H -0.5944 -1.8675 1.8587
H -2.4642 1.1653 2.5796
H -0.8486 0.6364 2.1674

COc1nccc(C#N)c1F:

{"conformer": "1", "shape": "C1-O2-C3-N4 0°", "energy_above_the_lowest_kj_per_mol": 0.0}
{"conformer": "2", "shape": "C1-O2-C3-N4 -180°", "energy_above_the_lowest_kj_per_mol": 26.9}

16
COc1nccc(C#N)c1F conformer 1, 0.0 kJ/mol
C -0.4132 2.0972 2.0330
O -0.7353 0.7450 1.6976
C -0.2233 0.2916 0.5528
N 0.5239 1.0543 -0.2135
C 1.0102 0.5372 -1.3570
C 0.7692 -0.7516 -1.7720
C -0.0288 -1.5703 -0.9540
C -0.3212 -2.9241 -1.3190
N -0.5385 -4.0142 -1.6407
C -0.5263 -1.0408 0.2149
F -1.2833 -1.7672 1.0249
H 0.6620 2.2179 2.1366
H -0.7758 2.7773 1.2666
H -0.9136 2.2789 2.9767
H 1.6185 1.2028 -1.9522
H 1.1754 -1.1340 -2.6949

16
COc1nccc(C#N)c1F conformer 2, 26.9 kJ/mol
C -2.4687 0.1896 -1.3873
O -1.2971 -0.6098 -1.5565
C -0.2484 -0.4907 -0.7339
N 0.7541 -1.3015 -1.0372
C 1.8651 -1.2904 -0.3011
C 2.0529 -0.4652 0.7923
C 1.0078 0.3959 1.1257
C 1.1096 1.2927 2.2387
N 1.2165 2.0109 3.1398
C -0.1473 0.3828 0.3609
F -1.1368 1.2158 0.7012
H -2.9405 -0.0007 -0.4271
H -2.2419 1.2478 -1.4872
H -3.1291 -0.1215 -2.1884
H 2.6401 -1.9783 -0.6092
H 2.9636 -0.4775 1.3695

C=C[C@@H](S/C=C/CF)[S@](C)=O:

{"conformer": "1", "shape": "C1-C2-C3-S4 1°; C2-C3-S4-C5 -157°; C3-S4-C5-C6 148°; C5-C6-C7-F8 124°; C2-C3-S9-C10 -69°", "energy_above_the_lowest_kj_per_mol": 0.0}
{"conformer": "2", "shape": "C1-C2-C3-S4 117°; C2-C3-S4-C5 51°; C3-S4-C5-C6 -145°; C5-C6-C7-F8 -124°; C2-C3-S9-C10 59°", "energy_above_the_lowest_kj_per_mol": 0.5}
{"conformer": "3", "shape": "C1-C2-C3-S4 10°; C2-C3-S4-C5 64°; C3-S4-C5-C6 164°; C5-C6-C7-F8 121°; C2-C3-S9-C10 161°", "energy_above_the_lowest_kj_per_mol": 2.0}
{"conformer": "4", "shape": "C1-C2-C3-S4 116°; C2-C3-S4-C5 53°; C3-S4-C5-C6 -144°; C5-C6-C7-F8 117°; C2-C3-S9-C10 60°", "energy_above_the_lowest_kj_per_mol": 2.5}
{"conformer": "5", "shape": "C1-C2-C3-S4 145°; C2-C3-S4-C5 -159°; C3-S4-C5-C6 137°; C5-C6-C7-F8 2°; C2-C3-S9-C10 -60°", "energy_above_the_lowest_kj_per_mol": 3.8}

C=C[C@@H](S/C=C\CF)[S@@](C)=O:

{"conformer": "1", "shape": "C1-C2-C3-S4 155°; C2-C3-S4-C5 -170°; C3-S4-C5-C6 -154°; C5-C6-C7-F8 137°; C2-C3-S9-C10 -51°", "energy_above_the_lowest_kj_per_mol": 0.0}
{"conformer": "2", "shape": "C1-C2-C3-S4 124°; C2-C3-S4-C5 -161°; C3-S4-C5-C6 144°; C5-C6-C7-F8 -137°; C2-C3-S9-C10 70°", "energy_above_the_lowest_kj_per_mol": 0.3}
{"conformer": "3", "shape": "C1-C2-C3-S4 -110°; C2-C3-S4-C5 52°; C3-S4-C5-C6 -147°; C5-C6-C7-F8 137°; C2-C3-S9-C10 172°", "energy_above_the_lowest_kj_per_mol": 0.7}
{"conformer": "4", "shape": "C1-C2-C3-S4 -63°; C2-C3-S4-C5 -162°; C3-S4-C5-C6 146°; C5-C6-C7-F8 -137°; C2-C3-S9-C10 67°", "energy_above_the_lowest_kj_per_mol": 1.7}
{"conformer": "5", "shape": "C1-C2-C3-S4 123°; C2-C3-S4-C5 -166°; C3-S4-C5-C6 173°; C5-C6-C7-F8 130°; C2-C3-S9-C10 69°", "energy_above_the_lowest_kj_per_mol": 5.9}

NS(=O)(=O)[C@@H]1CS[C@@H](OC(F)(F)F)[C@@H]2SCCC[C@H]2[C@@H]1NB(O)O:

{"conformer": "1", "shape": "H25-N1-S2-O3 -145°; N1-S2-C5-C6 38°; S7-C8-O9-C10 -108°; C8-O9-C10-F11 179°; C19-C20-N21-B22 97°; C8 on C14 equatorial; C20 on C19 equatorial; hydrogen bond N21-H···O4 2.16 Å", "energy_above_the_lowest_kj_per_mol": 0.0}
{"conformer": "2", "shape": "H25-N1-S2-O3 136°; N1-S2-C5-C6 -67°; S7-C8-O9-C10 -95°; C8-O9-C10-F11 -57°; C19-C20-N21-B22 92°; C8 on C14 equatorial; C20 on C19 equatorial; hydrogen bond N21-H···O4 2.08 Å", "energy_above_the_lowest_kj_per_mol": 3.0}
{"conformer": "3", "shape": "H25-N1-S2-O3 -141°; N1-S2-C5-C6 -170°; S7-C8-O9-C10 -128°; C8-O9-C10-F11 62°; C19-C20-N21-B22 91°; C8 on C14 equatorial; C20 on C19 equatorial", "energy_above_the_lowest_kj_per_mol": 5.6}
{"conformer": "4", "shape": "H25-N1-S2-O3 -6°; N1-S2-C5-C6 54°; S7-C8-O9-C10 -101°; C8-O9-C10-F11 -62°; C19-C20-N21-B22 107°; C8 on C14 equatorial; C20 on C19 equatorial; hydrogen bond N21-H···O3 2.20 Å", "energy_above_the_lowest_kj_per_mol": 11.8}

COc1nnoc1F:

{"conformer": "1", "shape": "C1-O2-C3-N4 0°", "energy_above_the_lowest_kj_per_mol": 0.0}
{"conformer": "2", "shape": "C1-O2-C3-N4 -180°", "energy_above_the_lowest_kj_per_mol": 6.4}

11
COc1nnoc1F conformer 1, 0.0 kJ/mol
C -0.3263 1.7588 0.6165
O -0.7073 0.7788 -0.3523
C -0.0457 -0.3773 -0.2577
N 0.9170 -0.6729 0.6577
N 1.3555 -1.8508 0.4869
O 0.6571 -2.4221 -0.6195
C -0.1771 -1.4853 -1.0295
F -0.9441 -1.7557 -2.0458
H 0.7276 2.0087 0.5130
H -0.9428 2.6244 0.4068
H -0.5137 1.3934 1.6239

11
COc1nnoc1F conformer 2, 6.4 kJ/mol
C -0.0729 1.6906 0.5090
O -1.0365 0.6513 0.3568
C -0.5333 -0.5116 -0.0653
N -1.3616 -1.5806 -0.2523
N -0.7161 -2.5870 -0.6519
O 0.6625 -2.2204 -0.7594
C 0.7093 -0.9502 -0.3899
F 1.8846 -0.3751 -0.4029
H 0.4184 1.9027 -0.4402
H -0.6260 2.5611 0.8394
H 0.6717 1.4192 1.2568